# Calculated bond dissociation enthalpies (isolated molecules, 298.15 K, from a machine-learned potential, ±3 kJ/mol)

## CC(=O)CC1CCC([Si](C)(C)C)C1=O

bond,radicals formed,bond dissociation enthalpy (kJ/mol)
C-C,[CH2]C(C)=O + C[Si](C)(C)C1CC[CH]C1=O,327.6
C-Si,CC(=O)CC1CC[CH]C1=O + C[Si](C)C,352.0
C-C,acetyl radical (C[C]=O) + [CH2]C1CCC([Si](C)(C)C)C1=O,356.6
C-C,methyl radical ([CH3]) + C[Si](C)(C)C1CCC(C[C]=O)C1=O,357.4
C-H,CC(=O)C[C]1CCC([Si](C)(C)C)C1=O + hydrogen atom ([H]),368.4
C-H,CC(=O)CC1CC[C]([Si](C)(C)C)C1=O + hydrogen atom ([H]),375.3
C-H,CC(=O)[CH]C1CCC([Si](C)(C)C)C1=O + hydrogen atom ([H]),387.3
C-Si,CC(=O)CC1CCC([Si](C)C)C1=O + methyl radical ([CH3]),388.4
C-H,CC(=O)CC1C[CH]C([Si](C)(C)C)C1=O + hydrogen atom ([H]),403.1
C-H,[CH2]C(=O)CC1CCC([Si](C)(C)C)C1=O + hydrogen atom ([H]),404.9
C-H,CC(=O)CC1[CH]CC([Si](C)(C)C)C1=O + hydrogen atom ([H]),413.9
C-H,[CH2][Si](C)(C)C1CCC(CC(C)=O)C1=O + hydrogen atom ([H]),425.4

## CC(=O)CC1CCC(c2ccc(Cl)cc2)C1=O

bond,radicals formed,bond dissociation enthalpy (kJ/mol)
C-C,[CH2]C(C)=O + O=C1[CH]CCC1c1ccc(Cl)cc1,326.5
C-H,CC(=O)CC1CC[C](c2ccc(Cl)cc2)C1=O + hydrogen atom ([H]),332.9
C-C,acetyl radical (C[C]=O) + [CH2]C1CCC(c2ccc(Cl)cc2)C1=O,357.7
C-C,methyl radical ([CH3]) + O=[C]CC1CCC(c2ccc(Cl)cc2)C1=O,360.6
C-H,CC(=O)C[C]1CCC(c2ccc(Cl)cc2)C1=O + hydrogen atom ([H]),369.4
C-H,CC(=O)[CH]C1CCC(c2ccc(Cl)cc2)C1=O + hydrogen atom ([H]),389.6
C-C,CC(=O)CC1CC[CH]C1=O + Clc1cc[c]cc1,396.5
C-H,[CH2]C(=O)CC1CCC(c2ccc(Cl)cc2)C1=O + hydrogen atom ([H]),403.2
C-Cl,CC(=O)CC1CCC(c2cc[c]cc2)C1=O + chlorine atom ([Cl]),407.3
C-H,CC(=O)CC1[CH]CC(c2ccc(Cl)cc2)C1=O + hydrogen atom ([H]),408.1
C-H,CC(=O)CC1C[CH]C(c2ccc(Cl)cc2)C1=O + hydrogen atom ([H]),411.5
C-H,CC(=O)CC1CCC(c2[c]cc(Cl)cc2)C1=O + hydrogen atom ([H]),467.6
C-H,CC(=O)CC1CCC(c2c[c]c(Cl)cc2)C1=O + hydrogen atom ([H]),477.8

## CC(=O)NC1CCC(N(C)C)C1=O

bond,radicals formed,bond dissociation enthalpy (kJ/mol)
C-N,CC(=O)NC1CC[CH]C1=O + C[N]C,288.6
C-H,CC(=O)NC1CC[C](N(C)C)C1=O + hydrogen atom ([H]),303.2
C-N,C[N]C1CCC(NC(C)=O)C1=O + methyl radical ([CH3]),320.5
C-H,CC(=O)N[C]1CCC(N(C)C)C1=O + hydrogen atom ([H]),331.8
C-N,CC([NH])=O + CN(C)C1CC[CH]C1=O,371.2
C-C,methyl radical ([CH3]) + CN(C)C1CCC(N[C]=O)C1=O,372.9
C-H,[CH2]N(C)C1CCC(NC(C)=O)C1=O + hydrogen atom ([H]),388.4
C-N,acetyl radical (C[C]=O) + CN(C)C1CCC([NH])C1=O,405.3
C-H,[CH2]C(=O)NC1CCC(N(C)C)C1=O + hydrogen atom ([H]),411.4
C-H,CC(=O)NC1C[CH]C(N(C)C)C1=O + hydrogen atom ([H]),412.6
C-H,CC(=O)NC1[CH]CC(N(C)C)C1=O + hydrogen atom ([H]),416.6
N-H,CC(=O)[N]C1CCC(N(C)C)C1=O + hydrogen atom ([H]),446.4

## CC(=O)NC1CCC(c2ccccc2)C1=O

bond,radicals formed,bond dissociation enthalpy (kJ/mol)
C-H,CC(=O)NC1CC[C](c2ccccc2)C1=O + hydrogen atom ([H]),328.3
C-H,CC(=O)N[C]1CCC(c2ccccc2)C1=O + hydrogen atom ([H]),331.9
C-N,CC([NH])=O + O=C1[CH]CCC1c1ccccc1,370.5
C-C,methyl radical ([CH3]) + O=[C]NC1CCC(c2ccccc2)C1=O,372.8
C-C,CC(=O)NC1CC[CH]C1=O + phenyl radical ([c]1ccccc1),388.6
C-N,acetyl radical (C[C]=O) + [NH]C1CCC(c2ccccc2)C1=O,404.1
C-H,[CH2]C(=O)NC1CCC(c2ccccc2)C1=O + hydrogen atom ([H]),411.0
C-H,CC(=O)NC1C[CH]C(c2ccccc2)C1=O + hydrogen atom ([H]),411.5
C-H,CC(=O)NC1[CH]CC(c2ccccc2)C1=O + hydrogen atom ([H]),412.7
N-H,CC(=O)[N]C1CCC(c2ccccc2)C1=O + hydrogen atom ([H]),446.5
C-H,CC(=O)NC1CCC(c2[c]cccc2)C1=O + hydrogen atom ([H]),467.4
C-H,CC(=O)NC1CCC(c2c[c]ccc2)C1=O + hydrogen atom ([H]),471.4
C-H,CC(=O)NC1CCC(c2cc[c]cc2)C1=O + hydrogen atom ([H]),472.9

## CC(=O)NC1CCC(c2ccncc2)C1=O

bond,radicals formed,bond dissociation enthalpy (kJ/mol)
C-H,CC(=O)N[C]1CCC(c2ccncc2)C1=O + hydrogen atom ([H]),330.4
C-H,CC(=O)NC1CC[C](c2ccncc2)C1=O + hydrogen atom ([H]),334.7
C-N,CC([NH])=O + O=C1[CH]CCC1c1ccncc1,370.2
C-C,methyl radical ([CH3]) + O=[C]NC1CCC(c2ccncc2)C1=O,373.9
C-C,CC(=O)NC1CC[CH]C1=O + [c]1ccncc1,386.5
C-N,acetyl radical (C[C]=O) + [NH]C1CCC(c2ccncc2)C1=O,404.1
C-H,CC(=O)NC1C[CH]C(c2ccncc2)C1=O + hydrogen atom ([H]),410.2
C-H,[CH2]C(=O)NC1CCC(c2ccncc2)C1=O + hydrogen atom ([H]),411.3
C-H,CC(=O)NC1[CH]CC(c2ccncc2)C1=O + hydrogen atom ([H]),418.6
N-H,CC(=O)[N]C1CCC(c2ccncc2)C1=O + hydrogen atom ([H]),448.1
C-H,CC(=O)NC1CCC(c2c[c]ncc2)C1=O + hydrogen atom ([H]),448.5
C-H,CC(=O)NC1CCC(c2[c]cncc2)C1=O + hydrogen atom ([H]),469.7

## CC(=O)OC1CCC(P(C)C)C1=O

bond,radicals formed,bond dissociation enthalpy (kJ/mol)
C-P,CC(=O)OC1CC[CH]C1=O + C[P]C,272.9
C-P,C[P]C1CCC(OC(C)=O)C1=O + methyl radical ([CH3]),307.8
C-O,CC([O])=O + CP(C)C1CC[CH]C1=O,330.3
C-H,CC(=O)OC1CC[C](P(C)C)C1=O + hydrogen atom ([H]),356.6
C-H,CC(=O)O[C]1CCC(P(C)C)C1=O + hydrogen atom ([H]),373.4
C-C,methyl radical ([CH3]) + CP(C)C1CCC(O[C]=O)C1=O,398.8
C-O,acetyl radical (C[C]=O) + CP(C)C1CCC([O])C1=O,405.7
C-H,CC(=O)OC1[CH]CC(P(C)C)C1=O + hydrogen atom ([H]),408.6
C-H,CC(=O)OC1C[CH]C(P(C)C)C1=O + hydrogen atom ([H]),408.7
C-H,[CH2]P(C)C1CCC(OC(C)=O)C1=O + hydrogen atom ([H]),410.6
C-H,[CH2]C(=O)OC1CCC(P(C)C)C1=O + hydrogen atom ([H]),413.7

## CC(=O)OC1CCC(c2ccncc2)C1=O

bond,radicals formed,bond dissociation enthalpy (kJ/mol)
C-O,CC([O])=O + O=C1[CH]CCC1c1ccncc1,332.3
C-H,CC(=O)OC1CC[C](c2ccncc2)C1=O + hydrogen atom ([H]),339.9
C-H,CC(=O)O[C]1CCC(c2ccncc2)C1=O + hydrogen atom ([H]),375.4
C-C,CC(=O)OC1CC[CH]C1=O + [c]1ccncc1,391.4
C-C,methyl radical ([CH3]) + O=[C]OC1CCC(c2ccncc2)C1=O,402.5
C-O,acetyl radical (C[C]=O) + [O]C1CCC(c2ccncc2)C1=O,404.5
C-H,CC(=O)OC1[CH]CC(c2ccncc2)C1=O + hydrogen atom ([H]),407.7
C-H,CC(=O)OC1C[CH]C(c2ccncc2)C1=O + hydrogen atom ([H]),413.3
C-H,[CH2]C(=O)OC1CCC(c2ccncc2)C1=O + hydrogen atom ([H]),413.5
C-H,CC(=O)OC1CCC(c2c[c]ncc2)C1=O + hydrogen atom ([H]),447.9
C-H,CC(=O)OC1CCC(c2[c]cncc2)C1=O + hydrogen atom ([H]),469.6

## CC(=O)OC1CCCC1=O

bond,radicals formed,bond dissociation enthalpy (kJ/mol)
C-O,CC([O])=O + O=C1[CH]CCC1,331.1
C-H,CC(=O)O[C]1CCCC1=O + hydrogen atom ([H]),375.9
C-H,CC(=O)OC1CC[CH]C1=O + hydrogen atom ([H]),383.8
C-C,methyl radical ([CH3]) + O=[C]OC1CCCC1=O,399.9
C-O,acetyl radical (C[C]=O) + [O]C1CCCC1=O,404.0
C-H,CC(=O)OC1[CH]CCC1=O + hydrogen atom ([H]),410.2
C-H,CC(=O)OC1C[CH]CC1=O + hydrogen atom ([H]),411.6
C-H,[CH2]C(=O)OC1CCCC1=O + hydrogen atom ([H]),412.7